Calculated positions (Å), relaxed molecules. Atoms in no particular order

atom	x (Å)	y (Å)	z (Å)
C1	-0.225	-0.394	-0.210
O2	-1.222	-0.808	-0.776
H3	-2.052	1.016	1.357
H4	0.884	-0.377	1.654
H5	1.830	0.515	-0.475
N6	0.841	0.154	-2.222
H7	-0.687	-1.209	1.703
N8	0.698	0.146	-3.338
S9	-0.851	1.195	1.918
C10	-0.145	-0.358	1.300
C11	0.930	0.120	-0.911

Bonds of each atom but hydrogen, with their lengths:
C1: O2 1.219, C10 1.513, C11 1.446
O2: C1 1.219
N6: N8 1.125, C11 1.314
N8: N6 1.125
S9: H3 1.338, C10 1.814
C10: C1 1.513, H4 1.088, H7 1.086, S9 1.814
C11: C1 1.446, H5 1.075, N6 1.314

Double bonds: C1=O2, N6=N8, N6=C11

SMILES: [N-]=[N+]=CC(=O)CS

Atoms in the order of the SMILES: N8, N6, C11, C1, O2, C10, S9

atom	x (Å)	y (Å)	z (Å)
H1	0.160	1.268	5.763
H2	-0.985	-4.144	-4.116
C3	-0.545	-2.261	-3.505
N4	-0.380	-3.372	-4.339
C5	0.584	1.261	4.770
N6	-0.112	1.293	0.002
C7	-1.760	-2.021	-2.868
C8	0.308	-0.203	-2.569
C9	-0.229	1.273	3.641
H10	-2.574	-2.724	-2.986
C11	-1.090	1.270	-1.076
C12	2.535	1.229	3.335
C13	-1.931	-0.882	-2.088
H14	-2.119	1.304	-0.695
C15	-0.906	0.043	-1.928
C16	0.325	1.264	2.363
H17	-1.637	1.258	1.399
H18	-0.926	2.167	-1.678
C19	1.960	1.240	4.603
H20	1.123	0.499	-2.447
H21	1.438	-1.506	-3.840
H22	2.134	1.231	1.224
C23	-0.560	1.273	1.190
H24	-1.305	1.290	3.759
C25	0.490	-1.334	-3.347
H26	0.574	-3.676	-4.431
Cl27	2.985	1.226	5.998
H28	3.610	1.209	3.236
H29	-2.881	-0.717	-1.595
C30	1.715	1.241	2.220

Bonds of each atom but hydrogen, with their lengths:
C3: N4 1.399, C7 1.393, C25 1.398
N4: H2 1.006, C3 1.399, H26 1.005
C5: H1 1.080, C9 1.391, C19 1.386
N6: C11 1.456, C23 1.270
C7: C3 1.393, H10 1.082, C13 1.391
C8: C15 1.395, H20 1.083, C25 1.385
C9: C5 1.391, C16 1.393, H24 1.083
C11: N6 1.456, H14 1.098, C15 1.505, H18 1.093
C12: C19 1.392, H28 1.080, C30 1.384
C13: C7 1.391, C15 1.390, H29 1.083
C15: C8 1.395, C11 1.505, C13 1.390
C16: C9 1.393, C23 1.469, C30 1.398
C19: C5 1.386, C12 1.392, Cl27 1.731
C23: N6 1.270, C16 1.469, H17 1.097
C25: C3 1.398, C8 1.385, H21 1.082
Cl27: C19 1.731
C30: C12 1.384, C16 1.398, H22 1.081

Double bond: N6=C23
Aromatic bonds: C3:C7, C3:C25, C5:C9, C5:C19, C7:C13, C8:C15, C8:C25, C9:C16, C12:C19, C12:C30, C13:C15, C16:C30

N6=C23 E: C11 and C16 on opposite sides

SMILES: Nc1ccc(C/N=C/c2ccc(Cl)cc2)cc1

Atoms in the order of the SMILES: N4, C3, C25, C8, C15, C11, N6, C23, C16, C9, C5, C19, Cl27, C12, C30, C13, C7

atom	x (Å)	y (Å)	z (Å)
C1	3.424	-0.262	1.375
C2	1.134	-0.201	0.523
H3	-4.257	0.562	-0.601
C4	0.118	0.494	-0.028
H5	3.439	-1.303	1.650
O6	5.553	-0.291	2.157
C7	-1.169	-0.078	-0.350
H8	-3.029	-1.813	-1.774
H9	2.545	1.458	0.609
N10	4.676	0.405	1.658
O11	4.793	1.594	1.394
H12	1.002	-1.254	0.748
H13	-3.751	0.434	-2.271
H14	0.265	1.548	-0.248
H15	-4.546	-1.657	-1.217
C16	-2.163	0.638	-0.894
N17	-3.595	-1.345	-1.078
C18	-3.512	0.099	-1.253
H19	-2.004	1.691	-1.102
H20	-1.330	-1.125	-0.126
C21	2.402	0.407	0.829

Bonds of each atom but hydrogen, with their lengths:
C1: H5 1.077, N10 1.447, C21 1.338
C2: C4 1.349, H12 1.085, C21 1.439
C4: C2 1.349, C7 1.445, H14 1.087
O6: N10 1.226
C7: C4 1.445, C16 1.340, H20 1.083
N10: C1 1.447, O6 1.226, O11 1.224
O11: N10 1.224
C16: C7 1.340, C18 1.496, H19 1.085
N17: H8 1.012, H15 1.010, C18 1.457
C18: H3 1.093, H13 1.098, C16 1.496, N17 1.457
C21: C1 1.338, C2 1.439, H9 1.083

Double bonds: C1=C21, C2=C4, O6=N10, C7=C16

C16=C7 E: C18 and C4 on opposite sides
C4=C2 E: C7 and C21 on opposite sides
C21=C1 E: C2 and N10 on opposite sides

SMILES: NC/C=C/C=C/C=C/[N+](=O)[O-]

Atoms in the order of the SMILES: N17, C18, C16, C7, C4, C2, C21, C1, N10, O6, O11

atom	x (Å)	y (Å)	z (Å)
O1	-3.144	0.416	0.684
H2	1.093	-3.873	-0.418
H3	3.324	-0.840	1.610
Cl4	3.178	-3.670	1.492
H5	0.052	0.410	-2.474
C6	-1.428	0.470	-0.981
H7	2.027	0.910	0.430
C8	1.822	-0.135	0.237
H9	-2.263	2.507	1.671
O10	-2.295	0.079	-1.734
C11	2.551	-1.111	0.906
H12	-3.481	0.120	-0.174
H13	-1.150	0.294	1.138
C14	0.830	-0.489	-0.674
C15	0.018	0.562	-1.397
C16	-1.826	0.817	0.455
H17	-0.199	-2.127	-1.608
C18	-1.741	2.331	0.732
C19	2.277	-2.449	0.661
C20	-0.375	2.830	0.857
C21	1.289	-2.826	-0.241
H22	0.416	1.550	-1.168
N23	0.722	3.186	0.947
C24	0.571	-1.841	-0.904
H25	-2.265	2.884	-0.047

Bonds of each atom but hydrogen, with their lengths:
O1: H12 0.968, C16 1.397
Cl4: C19 1.730
C6: O10 1.213, C15 1.507, C16 1.530
C8: H7 1.082, C11 1.390, C14 1.393
O10: C6 1.213
C11: H3 1.080, C8 1.390, C19 1.388
C14: C8 1.393, C15 1.512, C24 1.396
C15: H5 1.088, C6 1.507, C14 1.512, H22 1.089
C16: O1 1.397, C6 1.530, H13 1.094, C18 1.541
C18: H9 1.089, C16 1.541, C20 1.460, H25 1.090
C19: Cl4 1.730, C11 1.388, C21 1.390
C20: C18 1.460, N23 1.157
C21: H2 1.080, C19 1.390, C24 1.388
N23: C20 1.157
C24: C14 1.396, H17 1.082, C21 1.388

Double bond: C6=O10
Triple bond: C20#N23
Aromatic bonds: C8:C11, C8:C14, C11:C19, C14:C24, C19:C21, C21:C24

C16 [C@@H]: H13, O1, C6 clockwise seen from C18

SMILES: N#CC[C@@H](O)C(=O)Cc1ccc(Cl)cc1

Atoms in the order of the SMILES: N23, C20, C18, C16, O1, C6, O10, C15, C14, C24, C21, C19, Cl4, C11, C8

atom	x (Å)	y (Å)	z (Å)
C1	-1.829	-0.609	-0.413
H2	3.064	1.753	-3.728
H3	-1.030	-1.772	3.421
H4	4.542	1.981	-2.773
O5	-2.794	-4.317	2.710
C6	-2.225	-3.530	3.415
C7	-1.055	0.125	-1.242
H8	0.578	1.603	-2.779
H9	3.699	0.431	-2.726
C10	0.972	1.416	-1.781
H11	-2.716	-1.538	3.821
H12	-3.274	-2.062	1.308
C13	-2.040	-2.060	3.135
C14	2.342	3.833	-1.863
C15	0.241	0.686	-0.918
H16	0.648	0.509	0.071
H17	1.669	4.334	-1.168
H18	-1.865	-4.811	4.724
H19	-0.577	-0.627	1.378
O20	-1.683	-3.870	4.602
C21	-2.339	-1.700	1.718
C22	-1.515	-0.967	0.956
H23	-2.777	-0.972	-0.790
H24	3.301	4.352	-1.843
H25	-1.420	0.317	-2.244
C26	3.560	1.509	-2.787
P27	2.592	2.089	-1.333
H28	1.929	3.895	-2.870

Bonds of each atom but hydrogen, with their lengths:
C1: C7 1.351, C22 1.449, H23 1.083
O5: C6 1.200
C6: O5 1.200, C13 1.508, O20 1.348
C7: C1 1.351, C15 1.449, H25 1.084
C10: H8 1.089, C15 1.346, P27 1.811
C13: H3 1.089, C6 1.508, H11 1.095, C21 1.492
C14: H17 1.089, H24 1.091, P27 1.840, H28 1.090
C15: C7 1.449, C10 1.346, H16 1.084
O20: C6 1.348, H18 0.966
C21: H12 1.083, C13 1.492, C22 1.340
C22: C1 1.449, H19 1.083, C21 1.340
C26: H2 1.091, H4 1.090, H9 1.089, P27 1.841
P27: C10 1.811, C14 1.840, C26 1.841

Double bonds: C1=C7, O5=C6, C10=C15, C21=C22

C10=C15 E: P27 and C7 on opposite sides
C7=C1 Z: C15 and C22 on the same side
C22=C21 E: C1 and C13 on opposite sides

SMILES: CP(C)/C=C/C=C\C=C\CC(=O)O

Atoms in the order of the SMILES: C26, P27, C14, C10, C15, C7, C1, C22, C21, C13, C6, O5, O20

atom	x (Å)	y (Å)	z (Å)
C1	-0.631	-0.263	1.533
O2	0.548	-0.109	-3.168
C3	2.004	0.451	-1.071
H4	-0.088	0.564	-0.756
H5	0.417	-0.432	3.247
H6	2.813	-2.078	-4.010
H7	-1.368	2.147	2.602
H8	-3.552	1.170	0.791
H9	-0.169	2.334	1.312
H10	-1.085	-1.074	3.357
H11	-3.143	-0.547	0.848
O12	2.271	-0.720	-1.863
H13	1.663	-2.985	-3.040
N14	-0.553	-0.307	2.979
H15	1.115	-2.197	-4.541
H16	2.837	0.513	-0.382
C17	1.441	-0.878	-2.912
C18	1.775	-2.116	-3.685
C19	-2.910	0.432	1.266
N20	0.798	0.344	-0.330
H21	-1.842	2.816	1.023
H22	1.957	1.311	-1.733
C23	-1.208	2.086	1.522
N24	-1.519	0.761	0.995
C25	0.779	-0.085	0.956
O26	1.779	-0.347	1.602
H27	-0.993	-1.210	1.118
H28	-3.135	0.422	2.341

Bonds of each atom but hydrogen, with their lengths:
C1: N14 1.449, N24 1.458, C25 1.534, H27 1.095
O2: C17 1.206
C3: O12 1.439, H16 1.083, N20 1.419, H22 1.086
O12: C3 1.439, C17 1.347
N14: C1 1.449, H5 1.014, H10 1.007
C17: O2 1.206, O12 1.347, C18 1.497
C18: H6 1.088, H13 1.088, H15 1.084, C17 1.497
C19: H8 1.087, H11 1.090, N24 1.455, H28 1.098
N20: C3 1.419, H4 1.007, C25 1.356
C23: H7 1.093, H9 1.089, H21 1.088, N24 1.459
N24: C1 1.458, C19 1.455, C23 1.459
C25: C1 1.534, N20 1.356, O26 1.219
O26: C25 1.219

Double bonds: O2=C17, C25=O26

C1 [C@@H]: H27, N14, N24 clockwise seen from C25

SMILES: CC(=O)OCNC(=O)[C@@H](N)N(C)C

Atoms in the order of the SMILES: C18, C17, O2, O12, C3, N20, C25, O26, C1, N14, N24, C23, C19

atom	x (Å)	y (Å)	z (Å)
H1	-3.125	1.206	-1.189
H2	4.557	-1.627	1.196
C3	1.415	0.057	-0.705
C4	3.539	0.218	0.575
H5	-0.074	1.525	-0.414
H6	4.354	0.837	0.935
C7	-0.989	-0.407	-0.080
H8	-3.996	1.876	0.210
O9	1.408	-0.938	-1.404
H10	2.451	1.873	-0.217
P11	-2.416	0.203	0.936
H12	-4.608	-0.814	0.903
C13	2.690	0.849	-0.504
H14	3.248	0.865	-1.441
O15	2.829	-0.461	1.614
C16	3.665	-1.227	0.732
H17	3.132	-1.881	0.054
C18	0.188	0.552	0.015
C19	-3.632	-1.101	0.511
H20	-0.618	-1.019	-1.860
H21	-3.698	-1.247	-0.566
H22	-3.342	-2.038	0.986
C23	-3.026	1.545	-0.160
H24	-2.351	2.400	-0.122
H25	0.465	0.727	1.058
O26	-1.378	-0.610	-1.432
H27	-0.692	-1.362	0.372

Bonds of each atom but hydrogen, with their lengths:
C3: O9 1.216, C13 1.514, C18 1.506
C4: H6 1.085, C13 1.511, O15 1.430, C16 1.459
C7: P11 1.855, C18 1.521, O26 1.421, H27 1.098
O9: C3 1.216
P11: C7 1.855, C19 1.833, C23 1.837
C13: C3 1.514, C4 1.511, H10 1.090, H14 1.091
O15: C4 1.430, C16 1.437
C16: H2 1.082, C4 1.459, O15 1.437, H17 1.082
C18: C3 1.506, H5 1.095, C7 1.521, H25 1.093
C19: P11 1.833, H12 1.090, H21 1.089, H22 1.090
C23: H1 1.088, H8 1.090, P11 1.837, H24 1.090
O26: C7 1.421, H20 0.963

Double bond: C3=O9

C7 [C@@H]: H27, O26, C18 clockwise seen from P11

SMILES: CP(C)[C@@H](O)CC(=O)C[C@@H]1CO1

Atoms in the order of the SMILES: C19, P11, C23, C7, O26, C18, C3, O9, C13, C4, C16, O15

atom	x (Å)	y (Å)	z (Å)
C1	-0.950	1.466	1.097
C2	-0.458	-1.059	-1.666
C3	-0.350	0.411	0.231
H4	2.971	-0.144	1.473
C5	0.938	-0.097	0.466
H6	-0.977	-1.471	-2.518
H7	-1.773	1.960	0.590
C8	-1.047	-0.098	-0.855
H9	-2.045	0.265	-1.064
S10	1.854	0.483	1.856
C11	0.827	-1.473	-1.353
H12	1.335	-2.210	-1.961
H13	-0.215	2.204	1.404
Cl14	-1.631	0.774	2.609
N15	1.520	-1.010	-0.308

Bonds of each atom but hydrogen, with their lengths:
C1: C3 1.491, H7 1.086, H13 1.086, Cl14 1.797
C2: H6 1.079, C8 1.389, C11 1.386
C3: C1 1.491, C5 1.404, C8 1.387
C5: C3 1.404, S10 1.763, N15 1.331
C8: C2 1.389, C3 1.387, H9 1.082
S10: H4 1.337, C5 1.763
C11: C2 1.386, H12 1.082, N15 1.337
Cl14: C1 1.797
N15: C5 1.331, C11 1.337

Aromatic bonds: C2:C8, C2:C11, C3:C5, C3:C8, C5:N15, C11:N15

SMILES: Sc1ncccc1CCl

Atoms in the order of the SMILES: S10, C5, N15, C11, C2, C8, C3, C1, Cl14